Conformers of C=CC/N=C(\CC#N)OC, calculated (isolated molecules, atoms numbered as in the SMILES, hydrogens last, ±0.1 kcal/mol):

conformer: shape, energy above the lowest (kcal/mol)
1: C1-C2-C3-N4 -5°; C2-C3-N4-C5 89°; N4-C5-C6-C7 84°; N4-C5-O9-C10 -2°, 0.00
2: C1-C2-C3-N4 -129°; C2-C3-N4-C5 87°; N4-C5-C6-C7 77°; N4-C5-O9-C10 -2°, 0.23
3: C1-C2-C3-N4 -5°; C2-C3-N4-C5 80°; N4-C5-C6-C7 -118°; N4-C5-O9-C10 2°, 0.58
4: C1-C2-C3-N4 -121°; C2-C3-N4-C5 121°; N4-C5-C6-C7 -68°; N4-C5-O9-C10 2°, 0.72